Reaction thermochemistry, computed (gas phase, 298.15 K, from a machine-learned potential, ±0.6 kcal/mol):

| reaction | ΔH (kcal/mol) |
| --- | --- |
| O=S1(=O)CCC=C1C1CO1 + Cl ⇌ O=S1(=O)CCC(Cl)C1C1CO1 | -12.1 |
| O=S1(=O)CCC=C1C1CO1 + ClCl ⇌ O=S1(=O)CC(Cl)C=C1C1CO1 + Cl | -26.9 |
| O=S1(=O)CCC=C1C1CO1 + Br ⇌ O=S1(=O)CCCC1(Br)C1CO1 | -11.2 |
| O=S1(=O)CCC=C1C1CO1 + O ⇌ O=S1(=O)CCC=C1C(O)CO | -26.1 |
| O=S1(=O)CCC=C1C1CO1 + [H][H] ⇌ O=S1(=O)CCCC1C1CO1 | -28.4 |
| O=S1(=O)CCC=C1C1CO1 + ClCl ⇌ O=S1(=O)CCC=C1C1(Cl)CO1 + Cl | -27.8 |
| O=S1(=O)CCC=C1C1CO1 + Br ⇌ O=S1(=O)CCC(Br)C1C1CO1 | -14.0 |
| O=S1(=O)CCC=C1C1CO1 + BrBr ⇌ O=S1(=O)CCC(Br)C1(Br)C1CO1 | -19.5 |